Bond dissociation enthalpy by substituent (computed, gas phase, 298.15 K, ±0.5 kcal/mol)

substituent,molecule,product,bond dissociation enthalpy (kcal/mol)
dihydroxyboryl,CC1(B(O)O)OCCO1,CC1(B(O)O)O[CH]CO1 + [H],94.2
cyclobutyl,CC1(C2CCC2)OCCO1,CC1(C2CCC2)O[CH]CO1 + [H],95.0
allyl,C=CCC1(C)OCCO1,C=CCC1(C)O[CH]CO1 + [H],95.1
vinyl,C=CC1(C)OCCO1,C=CC1(C)O[CH]CO1 + [H],95.1
cyclopropyl,CC1(C2CC2)OCCO1,CC1(C2CC2)O[CH]CO1 + [H],95.2
benzyl,CC1(Cc2ccccc2)OCCO1,CC1(Cc2ccccc2)O[CH]CO1 + [H],95.3
4-nitrophenyl,CC1(c2ccc([N+](=O)[O-])cc2)OCCO1,CC1(c2ccc([N+](=O)[O-])cc2)O[CH]CO1 + [H],95.4
phenyl,CC1(c2ccccc2)OCCO1,CC1(c2ccccc2)O[CH]CO1 + [H],95.6
acetyl,CC(=O)C1(C)OCCO1,CC(=O)C1(C)O[CH]CO1 + [H],95.6
tert-butyl,CC(C)(C)C1(C)OCCO1,CC(C)(C)C1(C)O[CH]CO1 + [H],95.7
dimethylamino,CN(C)C1(C)OCCO1,CN(C)C1(C)O[CH]CO1 + [H],96.0
methylsulfinyl,CS(=O)C1(C)OCCO1,CS(=O)C1(C)O[CH]CO1 + [H],96.6